Calculated electron affinities of radicals (gas phase, 298.15 K, from a machine-learned potential, ±0.6 kcal/mol)

radical: anion, electron affinity (kcal/mol)
- COc1c[nH]c2cc(C[NH])ccc12: COc1c[nH]c2cc(C[NH-])ccc12, 22.2
- COC1=C[N]c2cc(CN)ccc21: COc1c[n-]c2cc(CN)ccc12, 49.9